## Vibrations, computed (gas phase, harmonic)

### CC(=O)/C=C(\C)c1ccc(C(F)(F)F)cc1, C12H11F3O

Harmonic vibrations (cm^-1): 5, 39, 46, 60, 88, 101, 121, 137, 174, 217, 234, 277, 329, 360, 388, 406, 414, 460, 507, 553, 557, 586, 593, 614, 644, 675, 756, 759, 809, 850, 855, 882, 897, 976, 980, 994, 1016, 1034, 1039, 1056, 1087, 1104, 1134, 1179, 1206, 1208, 1210, 1302, 1316, 1343, 1358, 1384, 1395, 1417, 1444, 1474, 1484, 1486, 1490, 1556, 1618, 1659, 1666, 1744, 3041, 3042, 3109, 3110, 3162, 3166, 3171, 3195, 3196, 3210, 3216
Zero-point energy: 535 kJ/mol
Entropy at 298.15 K (vibrations below 60 cm^-1 counted as 60): 528.3 J/(mol K)
Rotational constants (GHz): 1.566, 0.194, 0.181

### CC(=O)/C=C(\C)c1ccc(N)cc1, C11H13NO

Harmonic vibrations (cm^-1): 40, 53, 74, 98, 113, 117, 176, 253, 260, 297, 304, 354, 380, 418, 448, 495, 512, 561, 592, 600, 630, 651, 738, 760, 828, 836, 848, 878, 892, 960, 974, 976, 1015, 1030, 1038, 1057, 1092, 1101, 1150, 1204, 1207, 1309, 1313, 1316, 1359, 1383, 1394, 1418, 1468, 1474, 1485, 1487, 1491, 1558, 1622, 1647, 1656, 1674, 1737, 3039, 3041, 3108, 3110, 3163, 3165, 3170, 3173, 3173, 3195, 3199, 3572, 3676
Zero-point energy: 566 kJ/mol
Entropy at 298.15 K (vibrations below 60 cm^-1 counted as 60): 478.0 J/(mol K)
Rotational constants (GHz): 2.226, 0.354, 0.311

### CC(=O)C/C(C)=C/C1CCC1, C10H16O

Harmonic vibrations (cm^-1): 27, 44, 57, 93, 118, 136, 142, 164, 234, 290, 363, 410, 435, 446, 488, 534, 622, 653, 785, 797, 802, 844, 885, 910, 918, 938, 952, 985, 993, 1034, 1040, 1059, 1076, 1108, 1159, 1179, 1203, 1218, 1249, 1255, 1257, 1270, 1276, 1282, 1304, 1341, 1392, 1412, 1431, 1471, 1479, 1482, 1486, 1492, 1492, 1500, 1517, 1717, 1769, 3035, 3041, 3051, 3052, 3056, 3069, 3084, 3096, 3105, 3112, 3114, 3116, 3117, 3134, 3147, 3163
Zero-point energy: 625 kJ/mol
Entropy at 298.15 K (vibrations below 60 cm^-1 counted as 60): 467.3 J/(mol K)
Rotational constants (GHz): 2.354, 0.487, 0.449